# Geometry, calculated (gas phase, Å, at the energy minimum)

14
C4H9N
H 0.725 -0.412 -2.556
N -1.178 0.441 -0.213
C -0.765 -0.639 0.673
H 0.937 0.373 1.540
H -0.167 -1.399 0.165
H 1.325 -0.476 -0.895
C 0.868 0.165 -1.641
H -0.809 1.575 -1.818
H -0.593 0.700 2.351
H -1.675 -1.125 1.023
C -0.004 -0.074 1.862
H 0.217 -0.856 2.588
H 1.562 0.971 -1.879
C -0.442 0.757 -1.200
SMILES: C/C=N\CC

17
C5H9NO2
C 0.359 0.776 0.019
C -0.282 -1.882 -1.357
H -0.885 -1.738 0.724
C 1.190 -0.471 -0.199
H 0.038 3.378 0.159
H 1.109 -1.062 0.719
H -0.615 2.611 1.614
O 1.030 1.661 0.772
H 2.230 -0.173 -0.297
O -0.758 0.954 -0.388
C -1.252 -2.089 -0.235
H -0.534 -2.386 -2.288
C 0.296 2.854 1.075
H 0.957 3.455 1.688
H -2.169 -1.545 -0.460
H -1.503 -3.147 -0.158
N 0.790 -1.197 -1.386
SMILES: C/C=N\CC(=O)OC

16
C5H9NO
N 0.091 0.330 0.514
H 2.092 0.311 -1.568
H -2.717 1.661 0.933
H -1.786 1.981 2.384
C 0.940 -1.407 -1.016
H 1.647 -0.779 -2.919
C -0.996 0.428 1.161
H 1.655 -0.964 0.912
O 0.869 -2.574 -1.329
H 0.454 0.314 -2.167
C 1.317 -0.327 -1.990
C 0.676 -0.993 0.424
H 0.078 -1.776 0.899
H -1.456 -0.453 1.626
H -1.163 2.518 0.810
C -1.702 1.730 1.327
SMILES: C/C=N/CC(C)=O

16
C5H9NO
H -0.205 0.838 2.673
H -1.107 -0.700 -3.375
H -1.169 -0.269 0.807
C -0.525 -0.320 -2.542
O -2.211 -1.355 -1.213
H 1.502 0.986 3.093
C 0.806 0.549 2.383
H 1.841 1.799 0.865
C -0.417 -0.481 0.043
H 0.864 -0.537 2.457
N 0.578 0.568 -0.086
C -1.156 -0.763 -1.255
C 1.104 1.009 0.985
H -0.478 0.767 -2.568
H 0.507 -0.668 -2.596
H 0.066 -1.423 0.329
SMILES: C/C=N\CC(C)=O

16
C4H10N2
N 0.034 -0.344 -1.276
H -0.723 2.183 -1.011
H 0.712 -1.175 1.342
C 0.801 -1.243 -0.805
H -1.222 -0.429 0.457
H 0.526 2.629 1.076
H 1.208 1.451 0.197
H -0.174 -2.521 0.630
H 1.587 -2.565 0.683
C -1.063 0.147 -0.457
C -0.799 1.597 -0.090
H -1.648 1.972 0.481
C 0.728 -1.914 0.543
H 1.609 -1.561 -1.462
N 0.393 1.680 0.753
H -1.968 0.094 -1.063
SMILES: C/C=N\CCN

13
C3H8N2
H -0.728 -0.201 1.742
H 1.124 -0.732 0.881
C 0.921 -0.172 -0.041
N -2.413 0.008 0.556
H 2.140 -1.265 -1.405
H -2.770 0.607 -0.177
H -2.362 -0.924 0.168
N -0.153 0.489 -0.177
H -1.174 1.463 1.334
H 2.907 0.165 -0.738
H 1.642 0.344 -1.973
C -1.093 0.450 0.940
C 1.961 -0.231 -1.109
SMILES: C/C=N/CN